## Computed bond dissociation enthalpy by substituent (isolated molecules, 298.15 K, ±2 kJ/mol)

{"substituent": "tert-butyl", "molecule": "CC(C)(C)c1cccnc1C(=O)O", "product": "CC(C)(C)c1[c]ccnc1C(=O)O + [H]", "bond_dissociation_enthalpy_kj_per_mol": 460}
{"substituent": "cyclopropyl", "molecule": "O=C(O)c1ncccc1C1CC1", "product": "O=C(O)c1ncc[c]c1C1CC1 + [H]", "bond_dissociation_enthalpy_kj_per_mol": 466}
{"substituent": "isopropyl", "molecule": "CC(C)c1cccnc1C(=O)O", "product": "CC(C)c1[c]ccnc1C(=O)O + [H]", "bond_dissociation_enthalpy_kj_per_mol": 466}
{"substituent": "dimethylamino", "molecule": "CN(C)c1cccnc1C(=O)O", "product": "CN(C)c1[c]ccnc1C(=O)O + [H]", "bond_dissociation_enthalpy_kj_per_mol": 468}
{"substituent": "vinyl", "molecule": "C=Cc1cccnc1C(=O)O", "product": "C=Cc1[c]ccnc1C(=O)O + [H]", "bond_dissociation_enthalpy_kj_per_mol": 469}
{"substituent": "methoxy", "molecule": "COc1cccnc1C(=O)O", "product": "COc1[c]ccnc1C(=O)O + [H]", "bond_dissociation_enthalpy_kj_per_mol": 470}
{"substituent": "ethyl", "molecule": "CCc1cccnc1C(=O)O", "product": "CCc1[c]ccnc1C(=O)O + [H]", "bond_dissociation_enthalpy_kj_per_mol": 471}
{"substituent": "aminomethyl", "molecule": "NCc1cccnc1C(=O)O", "product": "NCc1[c]ccnc1C(=O)O + [H]", "bond_dissociation_enthalpy_kj_per_mol": 471}
{"substituent": "methyl", "molecule": "Cc1cccnc1C(=O)O", "product": "Cc1[c]ccnc1C(=O)O + [H]", "bond_dissociation_enthalpy_kj_per_mol": 471}
{"substituent": "H", "molecule": "O=C(O)c1ccccn1 (2-carboxypyridine)", "product": "O=C(O)c1c[c]ccn1 + [H]", "bond_dissociation_enthalpy_kj_per_mol": 472}
{"substituent": "acetamido", "molecule": "CC(=O)Nc1cccnc1C(=O)O", "product": "CC(=O)Nc1[c]ccnc1C(=O)O + [H]", "bond_dissociation_enthalpy_kj_per_mol": 472}
{"substituent": "benzyl", "molecule": "O=C(O)c1ncccc1Cc1ccccc1", "product": "O=C(O)c1ncc[c]c1Cc1ccccc1 + [H]", "bond_dissociation_enthalpy_kj_per_mol": 473}
{"substituent": "hydroxymethyl", "molecule": "O=C(O)c1ncccc1CO", "product": "O=C(O)c1ncc[c]c1CO + [H]", "bond_dissociation_enthalpy_kj_per_mol": 473}
{"substituent": "phenyl", "molecule": "O=C(O)c1ncccc1-c1ccccc1", "product": "O=C(O)c1ncc[c]c1-c1ccccc1 + [H]", "bond_dissociation_enthalpy_kj_per_mol": 473}
{"substituent": "acetyl", "molecule": "CC(=O)c1cccnc1C(=O)O", "product": "CC(=O)c1[c]ccnc1C(=O)O + [H]", "bond_dissociation_enthalpy_kj_per_mol": 474}
{"substituent": "amino", "molecule": "Nc1cccnc1C(=O)O", "product": "Nc1[c]ccnc1C(=O)O + [H]", "bond_dissociation_enthalpy_kj_per_mol": 474}
{"substituent": "methylthio", "molecule": "CSc1cccnc1C(=O)O", "product": "CSc1[c]ccnc1C(=O)O + [H]", "bond_dissociation_enthalpy_kj_per_mol": 474}
{"substituent": "mercapto", "molecule": "O=C(O)c1ncccc1S", "product": "O=C(O)c1ncc[c]c1S + [H]", "bond_dissociation_enthalpy_kj_per_mol": 475}
{"substituent": "methoxycarbonyl", "molecule": "COC(=O)c1cccnc1C(=O)O", "product": "COC(=O)c1[c]ccnc1C(=O)O + [H]", "bond_dissociation_enthalpy_kj_per_mol": 476}
{"substituent": "bromo", "molecule": "O=C(O)c1ncccc1Br", "product": "O=C(O)c1ncc[c]c1Br + [H]", "bond_dissociation_enthalpy_kj_per_mol": 477}
{"substituent": "trifluoromethyl", "molecule": "O=C(O)c1ncccc1C(F)(F)F", "product": "O=C(O)c1ncc[c]c1C(F)(F)F + [H]", "bond_dissociation_enthalpy_kj_per_mol": 477}
{"substituent": "ethynyl", "molecule": "C#Cc1cccnc1C(=O)O", "product": "C#Cc1[c]ccnc1C(=O)O + [H]", "bond_dissociation_enthalpy_kj_per_mol": 478}
{"substituent": "chloro", "molecule": "O=C(O)c1ncccc1Cl", "product": "O=C(O)c1ncc[c]c1Cl + [H]", "bond_dissociation_enthalpy_kj_per_mol": 479}
{"substituent": "cyano", "molecule": "N#Cc1cccnc1C(=O)O", "product": "N#Cc1[c]ccnc1C(=O)O + [H]", "bond_dissociation_enthalpy_kj_per_mol": 480}
{"substituent": "carbamoyl", "molecule": "NC(=O)c1cccnc1C(=O)O", "product": "NC(=O)c1[c]ccnc1C(=O)O + [H]", "bond_dissociation_enthalpy_kj_per_mol": 481}
{"substituent": "methylsulfonyl", "molecule": "CS(=O)(=O)c1cccnc1C(=O)O", "product": "CS(=O)(=O)c1[c]ccnc1C(=O)O + [H]", "bond_dissociation_enthalpy_kj_per_mol": 481}
{"substituent": "acetoxy", "molecule": "CC(=O)Oc1cccnc1C(=O)O", "product": "CC(=O)Oc1[c]ccnc1C(=O)O + [H]", "bond_dissociation_enthalpy_kj_per_mol": 481}
{"substituent": "hydroxy", "molecule": "O=C(O)c1ncccc1O", "product": "O=C(O)c1ncc[c]c1O + [H]", "bond_dissociation_enthalpy_kj_per_mol": 481}
{"substituent": "nitro", "molecule": "O=C(O)c1ncccc1[N+](=O)[O-]", "product": "O=C(O)c1ncc[c]c1[N+](=O)[O-] + [H]", "bond_dissociation_enthalpy_kj_per_mol": 482}
{"substituent": "formyl", "molecule": "O=Cc1cccnc1C(=O)O", "product": "O=Cc1[c]ccnc1C(=O)O + [H]", "bond_dissociation_enthalpy_kj_per_mol": 482}
{"substituent": "carboxy", "molecule": "O=C(O)c1cccnc1C(=O)O", "product": "O=C(O)c1[c]ccnc1C(=O)O + [H]", "bond_dissociation_enthalpy_kj_per_mol": 482}
{"substituent": "fluoro", "molecule": "O=C(O)c1ncccc1F", "product": "O=C(O)c1ncc[c]c1F + [H]", "bond_dissociation_enthalpy_kj_per_mol": 483}

{"substituent": "2-thienyl", "molecule": "O=C(Cc1cccs1)c1ccccc1", "product": "O=[C]c1ccccc1 + [CH2]c1cccs1", "bond_dissociation_enthalpy_kj_per_mol": 287}
{"substituent": "4-aminophenyl", "molecule": "Nc1ccc(CC(=O)c2ccccc2)cc1", "product": "[CH2]c1ccc(N)cc1 + O=[C]c1ccccc1", "bond_dissociation_enthalpy_kj_per_mol": 297}
{"substituent": "amino", "molecule": "NCC(=O)c1ccccc1", "product": "[CH2]N + O=[C]c1ccccc1", "bond_dissociation_enthalpy_kj_per_mol": 324}
{"substituent": "methoxycarbonyl", "molecule": "COC(=O)CC(=O)c1ccccc1", "product": "[CH2]C(=O)OC + O=[C]c1ccccc1", "bond_dissociation_enthalpy_kj_per_mol": 329}
{"substituent": "phenoxy", "molecule": "O=C(COc1ccccc1)c1ccccc1", "product": "O=[C]c1ccccc1 + [CH2]Oc1ccccc1", "bond_dissociation_enthalpy_kj_per_mol": 334}
{"substituent": "trifluoromethoxy", "molecule": "O=C(COC(F)(F)F)c1ccccc1", "product": "O=[C]c1ccccc1 + [CH2]OC(F)(F)F", "bond_dissociation_enthalpy_kj_per_mol": 337}
{"substituent": "fluoro", "molecule": "O=C(CF)c1ccccc1", "product": "O=[C]c1ccccc1 + [CH2]F", "bond_dissociation_enthalpy_kj_per_mol": 341}
{"substituent": "tert-butyl", "molecule": "CC(C)(C)CC(=O)c1ccccc1", "product": "[CH2]C(C)(C)C + O=[C]c1ccccc1", "bond_dissociation_enthalpy_kj_per_mol": 350}
{"substituent": "ethyl", "molecule": "CCCC(=O)c1ccccc1", "product": "[CH2]CC + O=[C]c1ccccc1", "bond_dissociation_enthalpy_kj_per_mol": 352}
{"substituent": "propargyl", "molecule": "C#CCCC(=O)c1ccccc1", "product": "C#CC[CH2] + O=[C]c1ccccc1", "bond_dissociation_enthalpy_kj_per_mol": 357}
{"substituent": "methylsulfonyl", "molecule": "CS(=O)(=O)CC(=O)c1ccccc1", "product": "[CH2]S(C)(=O)=O + O=[C]c1ccccc1", "bond_dissociation_enthalpy_kj_per_mol": 358}
{"substituent": "aminomethyl", "molecule": "NCCC(=O)c1ccccc1", "product": "[CH2]CN + O=[C]c1ccccc1", "bond_dissociation_enthalpy_kj_per_mol": 359}
{"substituent": "2-oxopropyl", "molecule": "CC(=O)CCC(=O)c1ccccc1", "product": "[CH2]CC(C)=O + O=[C]c1ccccc1", "bond_dissociation_enthalpy_kj_per_mol": 360}